**Conformers, calculated (gas phase, atoms numbered as in the SMILES, hydrogens last, ±0.4 kJ/mol)**

O=CCOCc1cccs1:

conformer  shape                                                                    energy above the lowest (kJ/mol)
1          O1-C2-C3-O4 3°; C2-C3-O4-C5 -69°; C3-O4-C5-C6 -57°; O4-C5-C6-C7 118°     0.0
2          O1-C2-C3-O4 -169°; C2-C3-O4-C5 179°; C3-O4-C5-C6 65°; O4-C5-C6-C7 -120°  0.1
3          O1-C2-C3-O4 156°; C2-C3-O4-C5 -74°; C3-O4-C5-C6 -66°; O4-C5-C6-C7 117°   2.5
4          O1-C2-C3-O4 2°; C2-C3-O4-C5 -69°; C3-O4-C5-C6 -60°; O4-C5-C6-C7 -60°     3.5

COC/C=C/C=C/c1ccc(OC)cc1:

conformer  shape                                                                                           energy above the lowest (kJ/mol)
1          C1-O2-C3-C4 -70°; O2-C3-C4-C5 119°; C4-C5-C6-C7 178°; C6-C7-C8-C9 172°; C10-C11-O12-C13 0°      0.0
2          C1-O2-C3-C4 -69°; O2-C3-C4-C5 120°; C4-C5-C6-C7 -179°; C6-C7-C8-C9 5°; C10-C11-O12-C13 0°       0.7
3          C1-O2-C3-C4 180°; O2-C3-C4-C5 0°; C4-C5-C6-C7 180°; C6-C7-C8-C9 -2°; C10-C11-O12-C13 180°       1.0
4          C1-O2-C3-C4 80°; O2-C3-C4-C5 11°; C4-C5-C6-C7 180°; C6-C7-C8-C9 2°; C10-C11-O12-C13 180°        3.1
5          C1-O2-C3-C4 -80°; O2-C3-C4-C5 -11°; C4-C5-C6-C7 -180°; C6-C7-C8-C9 -178°; C10-C11-O12-C13 180°  4.0

COC/C=C/C=C\c1ccc(OC)cc1:

conformer  shape                                                                                          energy above the lowest (kJ/mol)
1          C1-O2-C3-C4 -69°; O2-C3-C4-C5 123°; C4-C5-C6-C7 177°; C6-C7-C8-C9 -40°; C10-C11-O12-C13 -179°  0.0
2          C1-O2-C3-C4 -178°; O2-C3-C4-C5 3°; C4-C5-C6-C7 175°; C6-C7-C8-C9 145°; C10-C11-O12-C13 -179°   0.5
3          C1-O2-C3-C4 -179°; O2-C3-C4-C5 2°; C4-C5-C6-C7 176°; C6-C7-C8-C9 145°; C10-C11-O12-C13 -1°     0.8

COC/C=C\C=C/c1ccc(OC)cc1:

conformer  shape                                                                                           energy above the lowest (kJ/mol)
1          C1-O2-C3-C4 -72°; O2-C3-C4-C5 118°; C4-C5-C6-C7 171°; C6-C7-C8-C9 -37°; C10-C11-O12-C13 0°      0.0
2          C1-O2-C3-C4 -71°; O2-C3-C4-C5 119°; C4-C5-C6-C7 -170°; C6-C7-C8-C9 -144°; C10-C11-O12-C13 179°  0.8
3          C1-O2-C3-C4 -70°; O2-C3-C4-C5 122°; C4-C5-C6-C7 -170°; C6-C7-C8-C9 38°; C10-C11-O12-C13 -180°   1.1
4          C1-O2-C3-C4 175°; O2-C3-C4-C5 133°; C4-C5-C6-C7 169°; C6-C7-C8-C9 145°; C10-C11-O12-C13 178°    1.6
5          C1-O2-C3-C4 178°; O2-C3-C4-C5 144°; C4-C5-C6-C7 48°; C6-C7-C8-C9 -143°; C10-C11-O12-C13 0°      7.0

COC/C=C\C=C\c1ccc(OC)cc1:

conformer  shape                                                                                            energy above the lowest (kJ/mol)
1          C1-O2-C3-C4 -70°; O2-C3-C4-C5 120°; C4-C5-C6-C7 180°; C6-C7-C8-C9 -180°; C10-C11-O12-C13 0°      0.0
2          C1-O2-C3-C4 -72°; O2-C3-C4-C5 114°; C4-C5-C6-C7 -179°; C6-C7-C8-C9 -171°; C10-C11-O12-C13 180°   0.9
3          C1-O2-C3-C4 -72°; O2-C3-C4-C5 118°; C4-C5-C6-C7 178°; C6-C7-C8-C9 -7°; C10-C11-O12-C13 1°        0.9
4          C1-O2-C3-C4 -177°; O2-C3-C4-C5 -136°; C4-C5-C6-C7 -179°; C6-C7-C8-C9 -2°; C10-C11-O12-C13 -179°  1.8
5          C1-O2-C3-C4 178°; O2-C3-C4-C5 140°; C4-C5-C6-C7 178°; C6-C7-C8-C9 177°; C10-C11-O12-C13 0°       1.8

CC(=O)C1(C(C)=O)CCCC1:

conformer  shape                               energy above the lowest (kJ/mol)
1          C1-C2-C4-C5 55°; C2-C4-C5-C6 65°    0.0
2          C1-C2-C4-C5 74°; C2-C4-C5-C6 73°    3.1
3          C1-C2-C4-C5 56°; C2-C4-C5-C6 -159°  5.3
4          C1-C2-C4-C5 178°; C2-C4-C5-C6 -59°  10.6